Heats of reaction (computed, isolated molecules, 298.15 K, machine-learned potential, ±0.6 kcal/mol):

reaction: ΔH (kcal/mol), ΔG (kcal/mol), log10 K
- NC(O)CC(F)(F)F + ClCl (chlorine) = NC(O)C(Cl)C(F)(F)F + Cl (hydrogen chloride): -24.8, -24.0, 17.6
- NC(O)CC(F)(F)F + C (methane) = CCC(N)O + FC(F)F (fluoroform): 9.0, 7.0, -5.1
- NC(O)CC(F)(F)F + C (methane) = CC(F)(F)F + CC(N)O: 0.6, -1.1, 0.8
- NC(O)CC(F)(F)F = NC=CC(F)(F)F + O (water): 11.2, -0.5, 0.3
- CCc1nn[nH]n1 + ClCl (chlorine) = ClCCc1nn[nH]n1 + Cl (hydrogen chloride): -27.6, -27.3, 20.0
- CCc1nn[nH]n1 + ClCl (chlorine) = CC(Cl)c1nn[nH]n1 + Cl (hydrogen chloride): -27.4, -26.7, 19.5
- CC(=O)NCNCC(=O)O + O (water) = CC(=O)O (acetic acid) + NCNCC(=O)O: 6.5, 4.8, -3.5
- CC(=O)NCNCC(=O)O = CNCNC(C)=O + O=C=O (carbon dioxide): -4.0, -15.1, 11.1
- CC(=O)NCNCC(=O)O + ClCl (chlorine) = O=C(O)CNCNC(=O)CCl + Cl (hydrogen chloride): -26.5, -25.0, 18.3
- CC(=O)NCNCC(=O)O + CN (methylamine) = CNC(=O)CNCNC(C)=O + O (water): -6.8, -5.8, 4.3
- CCc1ccc(CC)s1 + ClCl (chlorine) = CCc1ccc(CCCl)s1 + Cl (hydrogen chloride): -28.7, -28.3, 20.8
- CCc1ccc(CC)s1 + ClCl (chlorine) = CCc1cc(Cl)c(CC)s1 + Cl (hydrogen chloride): -29.2, -28.6, 21.0
- CCc1ccc(CC)s1 + ClCl (chlorine) = CCc1ccc(C(C)Cl)s1 + Cl (hydrogen chloride): -30.0, -29.2, 21.4
- CCc1ccc(CC)s1 + C (methane) = CC (ethane) + CCc1ccc(C)s1: 2.7, 1.7, -1.2
- N#CCC(=O)CN + [H][H] (hydrogen) = N#CCC(O)CN: -19.5, -9.8, 7.2
- N#CCC(=O)CN + O (water) = N#CCC(O)(O)CN: -11.1, 1.6, -1.2
- N#CCC(=O)CN + O (water) = NCC(=O)CC(N)=O: -20.9, -9.2, 6.7
- N#CCC(=O)CN + C (methane) = CCC#N + NCC=O: 6.2, 4.5, -3.3
- CCOC(=O)NCC(C)=O + O (water) = CC(=O)CN + CCOC(=O)O: 8.6, 6.8, -5.0
- CCOC(=O)NCC(C)=O + CO (methanol) = CCOC(=O)NCC(C)(O)OC: -10.7, 4.2, -3.1
- CCOC(=O)NCC(C)=O + ClCl (chlorine) = CCOC(=O)NCC(=O)CCl + Cl (hydrogen chloride): -24.0, -22.9, 16.8
- CCOC(=O)NCC(C)=O + [H][H] (hydrogen) = CCOC(=O)NCC(C)O: -15.0, -4.8, 3.5
- CN(C)c1ccc(CN)nc1 + ClCl (chlorine) = CN(C)c1cnc(CN)c(Cl)c1 + Cl (hydrogen chloride): -29.2, -28.8, 21.1
- CN(C)c1ccc(CN)nc1 + ClCl (chlorine) = CN(C)c1ccc(C(N)Cl)nc1 + Cl (hydrogen chloride): -35.5, -34.6, 25.4
- CN(C)c1ccc(CN)nc1 + ClCl (chlorine) = CN(CCl)c1ccc(CN)nc1 + Cl (hydrogen chloride): -33.0, -32.3, 23.7
- CN(C)c1ccc(CN)nc1 + ClCl (chlorine) = CN(C)c1cnc(CN)cc1Cl + Cl (hydrogen chloride): -27.7, -26.6, 19.5
- COCC1=CC1 + Br (hydrogen bromide) = COCC1(Br)CC1: -41.1, -29.5, 21.7
- COCC1=CC1 + Br (hydrogen bromide) = COCC1CC1Br: -39.9, -28.5, 20.9
- COCC1=CC1 + BrBr (bromine) = COCC1(Br)CC1Br: -49.1, -37.0, 27.1
- COCC1=CC1 + Cl (hydrogen chloride) = COCC1(Cl)CC1: -39.6, -28.0, 20.5
- C=CCC(=O)CCN + O (water) = NCCC(=O)CCCO: -11.7, 0.8, -0.6
- C=CCC(=O)CCN + Br (hydrogen bromide) = CC(Br)CC(=O)CCN: -20.1, -9.1, 6.6
- C=CCC(=O)CCN + O (water) = CC(O)CC(=O)CCN: -14.2, -2.3, 1.7
- C=CCC(=O)CCN + C (methane) = C=CCC(C)=O + CCN (ethylamine): 4.1, 1.4, -1.1
- C#CC1CCCC1Cl + ClCl (chlorine) = C#CC1CC(Cl)CC1Cl + Cl (hydrogen chloride): -29.5, -28.6, 20.9
- C#CC1CCCC1Cl + [H][H] (hydrogen) = C=CC1CCCC1Cl: -40.6, -31.6, 23.1
- C#CC1CCCC1Cl + ClCl (chlorine) = C#CC1CCCC1(Cl)Cl + Cl (hydrogen chloride): -27.2, -26.2, 19.2
- C#CC1CCCC1Cl = C#CC1=CCCC1 + Cl (hydrogen chloride): 10.3, -0.4, 0.3
- C#Cc1cc(CN)ccc1CO + ClCl (chlorine) = C#Cc1cc(C(N)Cl)ccc1CO + Cl (hydrogen chloride): -33.4, -32.6, 23.9
- C#Cc1cc(CN)ccc1CO + C (methane) = C#C (acetylene) + Cc1cc(CN)ccc1CO: 8.9, 8.5, -6.2
- C#Cc1cc(CN)ccc1CO + ClCl (chlorine) = C#Cc1cc(CN)cc(Cl)c1CO + Cl (hydrogen chloride): -28.6, -27.9, 20.4
- C#Cc1cc(CN)ccc1CO + C (methane) = C#Cc1cc(CN)ccc1C + CO (methanol): 4.7, 2.3, -1.7
- C=CC1CCC(=O)C(C(N)=O)C1 + O (water) = C=CC1CCC(O)(O)C(C(N)=O)C1: -10.2, 2.2, -1.6
- C=CC1CCC(=O)C(C(N)=O)C1 + C (methane) = C=CC1CCC(=O)C(C)C1 + NC=O (formamide): 8.4, 6.1, -4.5
- C=CC1CCC(=O)C(C(N)=O)C1 + [H][H] (hydrogen) = C=CC1CCC(O)C(C(N)=O)C1: -15.5, -6.4, 4.7
- C=CC1CCC(=O)C(C(N)=O)C1 + CN (methylamine) = C=CC1CCC(=NC)C(C(N)=O)C1 + O (water): -1.3, 0.0, -0.0